Computed geometry and vibrations (isolated molecules, Å, at the energy minimum)

O=C(CCO)O/N=C/Cc1ccccc1, C11H13NO3:

28
C11H13NO3
H -4.5472 1.4280 -2.1435
H 2.1897 -0.8602 -1.1184
H -2.3581 3.4993 -1.6390
C 1.0776 -2.0772 1.2074
O -0.8352 1.5083 -0.8274
H -3.1033 2.5104 -0.3924
H -4.7923 3.1748 -2.0761
H 2.0867 -3.7057 4.0035
C 2.1877 -1.2574 0.9997
C 2.2152 -0.3102 -0.1779
C -1.8444 1.4512 -1.7382
C -4.0755 2.3966 -2.3287
C 1.0468 0.6185 -0.1458
H 4.1222 -0.6979 1.7352
N 0.1851 0.5487 -1.0801
H 3.1361 0.2742 -0.1528
C 1.0414 -2.9551 2.2833
H 0.1766 -3.5859 2.4330
C 2.1150 -3.0229 3.1665
H -3.2012 1.8179 -3.9321
O -1.9177 0.6558 -2.6323
H 0.9280 1.3134 0.6822
O -3.7725 2.5559 -3.6980
C -2.8437 2.5404 -1.4514
C 3.2233 -2.2094 2.9664
C 3.2567 -1.3295 1.8886
H 4.0614 -2.2571 3.6473
H 0.2418 -2.0250 0.5212

Harmonic vibrations (cm^-1): 11, 24, 35, 41, 90, 102, 147, 170, 233, 243, 272, 314, 358, 400, 410, 451, 487, 529, 564, 591, 597, 628, 700, 712, 760, 818, 862, 867, 892, 913, 931, 951, 985, 990, 993, 1008, 1019, 1050, 1078, 1100, 1107, 1116, 1162, 1174, 1201, 1220, 1224, 1229, 1267, 1304, 1335, 1358, 1375, 1394, 1403, 1437, 1457, 1477, 1489, 1513, 1533, 1634, 1653, 1690, 1818, 3030, 3052, 3058, 3105, 3107, 3113, 3127, 3173, 3174, 3188, 3198, 3209, 3799
Zero-point energy: 141.9 kcal/mol
Entropy at 298.15 K (vibrations below 60 cm^-1 counted as 60): 508.3 J/(mol K)
Rotational constants (GHz): 1.980, 0.186, 0.180

O=C(CCO)O/N=C\OC(F)(F)F, C5H6F3NO4:

19
C5H6F3NO4
H 1.3284 2.8716 -1.4024
O 0.0776 0.2040 -0.1524
O 1.8322 1.9061 0.3981
H -3.1035 -2.0134 0.5743
H -0.8863 -1.3511 1.5546
N 0.2031 1.2273 -1.1039
F 2.3032 4.0721 0.6067
C -0.9667 -1.7711 0.5512
C 1.1142 2.0349 -0.7553
H -2.1987 -3.4126 1.1557
H -0.0740 -2.3748 0.3811
F 3.7179 2.7963 -0.3758
C -0.9562 -0.6475 -0.4466
O -1.7130 -0.5022 -1.3605
H -2.3692 -2.5734 -1.5075
O -2.2748 -3.2692 -0.8500
C -2.2143 -2.6263 0.4044
F 3.3766 2.5887 1.7405
C 2.8036 2.8405 0.5878

Harmonic vibrations (cm^-1): 17, 28, 45, 66, 93, 136, 150, 189, 213, 291, 353, 432, 443, 480, 518, 546, 566, 591, 632, 642, 697, 762, 874, 880, 901, 936, 972, 1018, 1078, 1108, 1122, 1181, 1222, 1233, 1260, 1269, 1332, 1372, 1397, 1403, 1437, 1457, 1514, 1729, 1837, 3031, 3059, 3108, 3114, 3235, 3803
Zero-point energy: 79.7 kcal/mol
Entropy at 298.15 K (vibrations below 60 cm^-1 counted as 60): 479.4 J/(mol K)
Rotational constants (GHz): 2.425, 0.264, 0.251

O=C(CCc1ccccc1)O/N=C/CCO, C12H15NO3:

31
C12H15NO3
C 0.8121 -1.9821 -3.6909
H -2.5342 2.4373 2.3142
O 2.6622 -2.5038 -2.1820
C -0.2446 -0.0437 2.5243
H -4.0138 0.6049 3.0453
H 2.8313 -1.2523 -3.8241
C -0.7593 1.2320 2.2918
C 0.2350 -0.8597 -2.8921
H 2.4998 -1.7240 -1.6402
H 0.5864 -1.8110 -4.7470
C -2.4375 -0.8518 3.1210
C 0.1227 2.3467 1.7948
H -0.2456 3.3008 2.1718
H 0.8118 -0.2240 2.3768
H 1.1403 2.2148 2.1599
C -1.0786 -1.0788 2.9353
C -2.1245 1.4490 2.4832
N 0.9979 -0.2125 -2.1069
H 0.2938 -2.9007 -3.4048
H -0.6646 -2.0614 3.1125
H 0.6907 3.2994 -0.0665
C 2.3124 -2.1599 -3.5048
O 1.8673 0.7173 0.1445
H -3.0838 -1.6556 3.4439
O 0.2654 0.8124 -1.4583
H -0.8225 -0.6182 -2.9670
H 2.6508 -2.9797 -4.1355
C 0.8865 1.2260 -0.3137
C -2.9597 0.4174 2.8958
C 0.1541 2.4083 0.2663
H -0.8516 2.4528 -0.1477

Harmonic vibrations (cm^-1): 7, 20, 32, 54, 80, 86, 134, 147, 174, 217, 231, 295, 342, 351, 383, 393, 412, 472, 499, 544, 561, 593, 629, 652, 695, 713, 767, 782, 835, 863, 885, 911, 928, 937, 965, 978, 991, 993, 1007, 1019, 1028, 1049, 1052, 1087, 1101, 1115, 1148, 1173, 1201, 1211, 1225, 1229, 1242, 1262, 1333, 1348, 1363, 1371, 1392, 1399, 1408, 1437, 1461, 1472, 1488, 1493, 1510, 1534, 1632, 1654, 1697, 1829, 3029, 3033, 3050, 3062, 3075, 3106, 3108, 3120, 3124, 3165, 3181, 3189, 3197, 3207, 3777
Zero-point energy: 160.0 kcal/mol
Entropy at 298.15 K (vibrations below 60 cm^-1 counted as 60): 529.2 J/(mol K)
Rotational constants (GHz): 0.892, 0.252, 0.229

O=C(CCc1ccccc1)O/N=C\CCO, C12H15NO3:

31
C12H15NO3
H -2.8592 -2.1182 2.2112
C -1.6326 -0.4311 1.6538
H 2.6027 -1.4820 1.6272
C -2.6731 0.2356 0.8111
C 2.1333 -1.1992 0.6954
H -3.6714 -0.1875 0.7769
C -0.7286 2.2956 -0.9322
H -1.1246 -2.3855 2.3871
H -1.1048 -2.3368 0.0331
H 0.4747 -0.1701 -2.6355
O -1.9333 -2.5358 0.4794
H 2.6776 2.3366 -1.2362
H -0.6441 -0.2444 1.2337
C 0.9449 -0.4584 -1.7046
C 1.6789 1.9357 -1.4116
C -1.8887 -1.9247 1.7551
H 0.3816 -2.5206 -1.8873
H 2.7225 0.8556 0.8549
H 0.7069 3.8399 -1.0901
C 0.6601 2.8286 -0.6886
O -1.2290 1.7953 0.2274
O -1.2732 2.2515 -1.9969
C 1.4795 -2.1575 -0.0757
H -1.6405 0.0118 2.6539
N -2.5522 1.2706 0.0769
H 1.4849 1.9840 -2.4825
H 0.8648 2.8594 0.3797
C 2.1996 0.1181 0.2583
H 1.4449 -3.1875 0.2519
C 0.8838 -1.7826 -1.2757
C 1.6146 0.5037 -0.9501

Harmonic vibrations (cm^-1): 21, 40, 46, 52, 73, 85, 114, 140, 172, 227, 261, 278, 340, 351, 393, 403, 412, 449, 494, 519, 565, 618, 628, 656, 714, 738, 768, 782, 827, 865, 867, 904, 925, 930, 940, 967, 992, 1006, 1009, 1019, 1029, 1035, 1049, 1097, 1103, 1119, 1148, 1173, 1200, 1204, 1216, 1230, 1250, 1266, 1325, 1332, 1356, 1372, 1376, 1386, 1391, 1431, 1470, 1483, 1486, 1497, 1520, 1532, 1629, 1652, 1700, 1826, 3023, 3039, 3056, 3071, 3086, 3105, 3108, 3132, 3162, 3167, 3174, 3186, 3192, 3203, 3794
Zero-point energy: 160.1 kcal/mol
Entropy at 298.15 K (vibrations below 60 cm^-1 counted as 60): 527.9 J/(mol K)
Rotational constants (GHz): 0.609, 0.530, 0.345